**Calculated enthalpies of isomers (isolated molecules, 298.15 K, machine-learned potential, ±1 kJ/mol)**

C8H7Cl2NO:

isomer,enthalpy above the lowest of these (kJ/mol)
O/N=C(\Cl)Cc1ccc(Cl)cc1,0
O/N=C(/Cl)Cc1ccc(Cl)cc1,9

C5H9NO:

isomer,enthalpy above the lowest of these (kJ/mol)
CC(=O)/C=C(\C)N,29
CC(=O)/C=C(/C)N,0

C15H27N3O4S2:

isomer,enthalpy above the lowest of these (kJ/mol)
Cc1ccc(NS(=O)(=O)[C@]2(S(C)(=O)=O)CCCCC[C@@H]2N(C)C)[nH]1,0
Cc1ccc(NS(=O)(=O)[C@]2(S(C)(=O)=O)CCCCC[C@H]2N(C)C)[nH]1,18

C13H14O4:

isomer,enthalpy above the lowest of these (kJ/mol)
COc1ccc([C@H]2CC[C@H](C(=O)O)C2=O)cc1,0
COc1ccc([C@H]2CC[C@@H](C(=O)O)C2=O)cc1,2